Computed conformers (gas phase, atoms numbered as in the SMILES, hydrogens last, machine-learned potential, ±0.4 kJ/mol)

N#C[C@](N)(Cc1ccc([N+](=O)[O-])cc1)[N+](=O)[O-]:

| conformer | shape | energy above the lowest (kJ/mol) |
| --- | --- | --- |
| 1 | C2-C3-N4-H18 55°; C2-C3-C5-C6 -179°; C3-C5-C6-C7 88°; C8-C9-N10-O11 1°; C2-C3-N15-O16 -126° | 0.00 |
| 2 | C2-C3-N4-H18 176°; C2-C3-C5-C6 -62°; C3-C5-C6-C7 86°; C8-C9-N10-O11 -1°; C2-C3-N15-O16 13° | 4.05 |
| 3 | C2-C3-N4-H18 48°; C2-C3-C5-C6 57°; C3-C5-C6-C7 -92°; C8-C9-N10-O11 179°; C2-C3-N15-O16 41° | 6.65 |
| 4 | C2-C3-N4-H18 -66°; C2-C3-C5-C6 68°; C3-C5-C6-C7 -87°; C8-C9-N10-O11 -2°; C2-C3-N15-O16 -78° | 13.80 |

N#C[C@](N)(Cc1ccccc1)c1ccccc1:

| conformer | shape | energy above the lowest (kJ/mol) |
| --- | --- | --- |
| 1 | C2-C3-N4-H18 -60°; C2-C3-C5-C6 65°; C3-C5-C6-C7 -85°; C2-C3-C12-C13 -157° | 0.00 |
| 2 | C2-C3-N4-H18 62°; C2-C3-C5-C6 -61°; C3-C5-C6-C7 -89°; C2-C3-C12-C13 -163° | 0.74 |
| 3 | C2-C3-N4-H18 61°; C2-C3-C5-C6 -63°; C3-C5-C6-C7 86°; C2-C3-C12-C13 24° | 0.78 |
| 4 | C2-C3-N4-H18 60°; C2-C3-C5-C6 -64°; C3-C5-C6-C7 86°; C2-C3-C12-C13 23° | 0.84 |
| 5 | C2-C3-N4-H18 64°; C2-C3-C5-C6 -175°; C3-C5-C6-C7 -88°; C2-C3-C12-C13 -152° | 5.98 |